**Tautomeric equilibria, calculated (gas phase, 298.15 K, from a machine-learned potential, ±2 kJ/mol)**

| tautomer A | tautomer B | ΔH (A to B) (kJ/mol) | ΔG (A to B) (kJ/mol) |
| --- | --- | --- | --- |
| OC(O)=Nc1ccc(F)cc1 | O=C(O)Nc1ccc(F)cc1 | -74 | -75 |